## Bond lengths and angles of C=CO[C@@H](/C=C/C)C(C)C (calculated, isolated molecules, atoms numbered as in the SMILES, hydrogens last)

bond,length (Å)
C1=C2,1.334
C2-O3,1.353
O3-C4,1.432
C4-C5,1.496
C5=C6,1.331
C6-C7,1.494
C4-C8,1.528
C8-C9,1.524
C8-C10,1.524

angle,value (degrees)
C1-C2-O3,128.9
C2-O3-C4,118.0
O3-C4-C5,109.7
O3-C4-C8,106.0
C5-C4-C8,113.0
C4-C5-C6,124.5
C5-C6-C7,124.7
C4-C8-C9,110.6
C4-C8-C10,110.7
C9-C8-C10,110.5